## Geometry and vibrations (calculated, isolated molecules, Å, at the energy minimum)

### CN(C)NC(=O)NB(O)O, C3H10BN3O3

20
CN(C)NC(=O)NB(O)O
H 0.446 -1.608 2.308
H 0.910 -2.666 -1.128
N 1.029 0.158 0.542
H 0.969 -1.017 -1.769
O -1.753 3.194 -0.604
C 1.257 -1.653 -0.936
H 0.618 -3.008 1.235
H 2.352 -1.666 -0.856
H 2.036 -2.016 1.629
C 0.235 1.210 0.150
H -0.816 3.315 -0.376
B -2.051 1.879 -0.520
N -1.057 0.895 -0.148
H -3.900 2.109 -1.017
H 2.021 0.367 0.520
C 0.957 -1.994 1.432
O 0.692 2.348 0.119
N 0.631 -1.160 0.284
H -1.275 -0.087 -0.082
O -3.301 1.399 -0.783

Harmonic vibrations (cm^-1): 46, 80, 113, 121, 148, 240, 252, 267, 350, 374, 398, 463, 481, 507, 538, 586, 669, 687, 719, 772, 815, 875, 930, 1010, 1041, 1048, 1118, 1122, 1146, 1190, 1260, 1269, 1293, 1427, 1443, 1448, 1471, 1480, 1492, 1501, 1512, 1517, 1556, 1747, 2976, 2982, 3097, 3103, 3144, 3155, 3515, 3600, 3615, 3886
Zero-point energy: 102.3 kcal/mol
Entropy at 298.15 K (vibrations below 60 cm^-1 counted as 60): 427.4 J/(mol K)
Rotational constants (GHz): 2.420, 0.714, 0.618

### O=C1NC(=O)[C@H](C2CCC2)[C@@H]1S, C8H11NO2S

23
O=C1NC(=O)[C@H](C2CCC2)[C@@H]1S
H 2.222 2.059 -2.340
H -0.947 0.659 -1.022
C -1.008 -1.900 1.930
C 1.054 0.207 -1.759
C 0.104 -0.169 0.661
H 0.044 2.871 -0.514
C 1.228 1.709 -2.076
H -1.772 -3.230 -0.262
C 0.704 2.021 -0.657
S -1.452 -2.016 -0.727
H 1.117 -0.102 1.074
C -0.808 0.407 1.734
O -1.301 -2.965 2.412
C -0.276 -1.658 0.619
H 1.522 2.086 0.061
H 1.969 -0.212 -1.338
C 0.073 0.611 -0.635
H -1.905 -0.545 3.265
O -1.040 1.566 1.960
N -1.314 -0.662 2.458
H 0.580 -2.320 0.534
H 0.685 -0.453 -2.540
H 0.522 2.035 -2.838

Harmonic vibrations (cm^-1): 40, 73, 110, 122, 140, 182, 206, 279, 285, 329, 376, 417, 550, 587, 636, 644, 664, 689, 720, 776, 787, 831, 882, 916, 926, 938, 949, 968, 996, 1040, 1090, 1115, 1178, 1204, 1209, 1222, 1240, 1257, 1262, 1264, 1274, 1289, 1306, 1316, 1361, 1374, 1406, 1484, 1492, 1518, 1801, 1842, 2698, 3021, 3049, 3058, 3067, 3072, 3121, 3122, 3132, 3144, 3622
Zero-point energy: 115.3 kcal/mol
Entropy at 298.15 K (vibrations below 60 cm^-1 counted as 60): 443.0 J/(mol K)
Rotational constants (GHz): 1.309, 0.641, 0.477